Electron affinities of radicals (calculated, gas phase, 298.15 K, from a machine-learned potential, ±0.6 kcal/mol):

{"radical": "CSCOCCc1cc(C=N[O])ccc1C", "anion": "CSCOCCc1cc(C=N[O-])ccc1C", "electron_affinity_kcal_per_mol": 43.6}
{"radical": "[CH2]C(=O)CSC(=O)Cc1ccc(C)cc1", "anion": "[CH2-]C(=O)CSC(=O)Cc1ccc(C)cc1", "electron_affinity_kcal_per_mol": 50.8}
{"radical": "CC(=O)[CH]SC(=O)Cc1ccc(C)cc1", "anion": "CC(=O)[CH-]SC(=O)Cc1ccc(C)cc1", "electron_affinity_kcal_per_mol": 52.4}
{"radical": "CC(=O)CSC(=O)[CH]c1ccc(C)cc1", "anion": "CC(=O)CSC(=O)[CH-]c1ccc(C)cc1", "electron_affinity_kcal_per_mol": 58.9}
{"radical": "O=C(Nc1ncn[nH]1)[C]1CCCCc2nn[nH]c21", "anion": "O=C(Nc1ncn[nH]1)[C-]1CCCCc2nn[nH]c21", "electron_affinity_kcal_per_mol": 62.9}
{"radical": "[S]c1ccc2ccc(Br)nc2c1", "anion": "[S-]c1ccc2ccc(Br)nc2c1", "electron_affinity_kcal_per_mol": 66.3}
{"radical": "C#CC([O])(O)Cc1ccc(Cl)cc1", "anion": "C#CC([O-])(O)Cc1ccc(Cl)cc1", "electron_affinity_kcal_per_mol": 74.9}
{"radical": "[C]#CC(O)(O)Cc1ccc(Cl)cc1", "anion": "[C-]#CC(O)(O)Cc1ccc(Cl)cc1", "electron_affinity_kcal_per_mol": 86.4}
{"radical": "O=C([N]c1ncn[nH]1)C1CCCCc2nn[nH]c21", "anion": "O=C([N-]c1ncn[nH]1)C1CCCCc2nn[nH]c21", "electron_affinity_kcal_per_mol": 92.2}
{"radical": "O=C(Nc1ncn[nH]1)C1CCCCC2=C1[N]N=N2", "anion": "O=C(Nc1ncn[nH]1)C1CCCCc2nn[n-]c21", "electron_affinity_kcal_per_mol": 92.8}
{"radical": "O=C(NC1=NC=N[N]1)C1CCCCc2nn[nH]c21", "anion": "O=C(Nc1ncn[n-]1)C1CCCCc2nn[nH]c21", "electron_affinity_kcal_per_mol": 94.3}